Acidities of CC(=O)NCNC(=O)c1cccc(S(C)(=O)=O)c1 (computed, gas phase, 298.15 K, from a machine-learned potential, ±3 kJ/mol)

| ion formed | atom | deprotonation enthalpy (kJ/mol) |
| --- | --- | --- |
| CC(=O)NC[N-]C(=O)c1cccc(S(C)(=O)=O)c1 | N | 1408 |
| CC(=O)[N-]CNC(=O)c1cccc(S(C)(=O)=O)c1 | N | 1425 |
| [CH2-]C(=O)NCNC(=O)c1cccc(S(C)(=O)=O)c1 | C | 1490 |
| [CH2-]S(=O)(=O)c1cccc(C(=O)NCNC(C)=O)c1 | C | 1495 |